Geometry and vibrations, computed (isolated molecules, Å, at the energy minimum)

NC(=O)c1cc(N)cc([C@@H](N)/C=N/O)c1C(F)(F)F, C10H11F3N4O2:

Vibrational wavenumbers, cm⁻¹: 33, 36, 45, 66, 85, 110, 135, 168, 193, 193, 205, 232, 248, 265, 285, 303, 338, 339, 346, 354, 394, 406, 408, 448, 466, 504, 528, 543, 558, 593, 610, 616, 629, 652, 669, 684, 758, 782, 802, 890, 894, 912, 918, 948, 979, 1017, 1059, 1071, 1113, 1119, 1126, 1145, 1178, 1197, 1224, 1270, 1274, 1321, 1331, 1338, 1349, 1389, 1411, 1446, 1491, 1515, 1628, 1636, 1647, 1652, 1672, 1703, 1763, 3093, 3128, 3190, 3190, 3491, 3581, 3583, 3591, 3689, 3725, 3842
Zero-point energy: 138.3 kcal/mol
Entropy at 298.15 K (vibrations below 60 cm^-1 counted as 60): 575.4 J/(mol K)
Rotational constants (GHz): 0.490, 0.298, 0.219

30
NC(=O)c1cc(N)cc([C@@H](N)/C=N/O)c1C(F)(F)F
H 2.9961 -0.3689 -2.7970
H -1.5193 5.2285 0.6310
H -0.0196 1.4652 1.9312
H -2.4055 -4.1504 0.7891
N 2.4744 -1.1884 -2.5387
C -1.5994 -2.8408 -0.5216
F -2.9132 -0.8992 0.6819
C 0.1400 2.8008 0.3102
N -0.6338 3.6152 0.9044
N -1.6751 -3.4687 0.6822
H 2.3727 0.9606 1.8531
H 2.2952 0.8100 -0.8073
H 0.5128 2.9945 -0.6927
N 2.0149 1.7694 1.3594
C -0.6063 -1.7062 -0.5907
C 1.4425 -0.9779 -1.6401
C 1.4664 0.1159 -0.7756
H 0.3687 -2.7766 -2.1508
C 0.4030 -1.8971 -1.5219
F -1.5876 -0.7671 2.3767
F -2.0916 0.9905 1.2390
O -2.1867 -3.2322 -1.5091
H 2.2501 -1.7714 -3.3261
C -0.6231 -0.5621 0.2211
C 0.5954 1.5701 1.0398
C 0.4543 0.3390 0.1502
H 2.0996 2.5639 1.9806
H -1.3136 -3.0320 1.5098
C -1.8010 -0.3048 1.1212
O -0.9105 4.7202 0.0907

NC(=O)c1cc(N)cc([C@@H](N)/C=N\O)c1C(F)(F)F, C10H11F3N4O2:

Vibrational wavenumbers, cm⁻¹: 30, 38, 48, 76, 85, 114, 133, 149, 178, 187, 209, 229, 246, 259, 289, 317, 335, 340, 344, 376, 387, 405, 426, 468, 493, 504, 538, 542, 590, 603, 610, 626, 640, 666, 697, 726, 765, 782, 802, 878, 884, 886, 894, 918, 932, 1001, 1046, 1070, 1114, 1119, 1137, 1153, 1168, 1191, 1219, 1260, 1307, 1319, 1325, 1336, 1357, 1372, 1400, 1407, 1494, 1516, 1626, 1635, 1652, 1665, 1673, 1708, 1764, 3112, 3164, 3184, 3188, 3499, 3581, 3591, 3592, 3689, 3726, 3842
Zero-point energy: 138.4 kcal/mol
Entropy at 298.15 K (vibrations below 60 cm^-1 counted as 60): 573.1 J/(mol K)
Rotational constants (GHz): 0.480, 0.340, 0.254

30
NC(=O)c1cc(N)cc([C@@H](N)/C=N\O)c1C(F)(F)F
H 2.6204 3.6671 1.1398
F -0.5943 3.1440 0.5990
H -2.0262 -0.4117 1.5055
C 1.6834 0.4186 -1.4668
N 1.7669 -1.6952 -2.6314
H 2.7265 -1.4918 -2.8504
H -3.3201 0.1435 -0.3393
N 2.2207 2.7701 0.9276
C 0.0414 -1.2593 -0.9982
C 1.1766 -0.8579 -1.7009
H 0.3848 -2.2910 3.0500
F -0.5351 1.7550 2.2436
O 2.0798 3.3139 -1.2648
O -0.1381 -1.8256 2.3935
F -2.1906 1.7521 0.8681
H -0.3289 -2.2680 -1.1374
H -2.9203 -1.1985 -1.1561
C 1.7929 2.5729 -0.3477
C -1.8674 -0.9512 0.5749
C -0.8561 1.8803 0.9398
H 2.5760 0.7593 -1.9742
N -3.0855 -0.8332 -0.2255
H 1.5961 -2.6776 -2.5041
N -0.9070 -2.8588 1.8371
H -2.3498 -3.1383 0.4975
C 1.0565 1.2754 -0.5757
C -1.7067 -2.3989 0.9577
H 1.8476 2.2253 1.6827
C -0.1269 0.8914 0.0725
C -0.6168 -0.4118 -0.1166

CC(=O)NCCc1cccc(C(C)C)c1, C13H19NO:

Vibrational wavenumbers, cm⁻¹: 21, 28, 42, 53, 58, 92, 109, 138, 189, 235, 249, 262, 296, 307, 326, 373, 399, 453, 464, 468, 485, 541, 566, 620, 633, 661, 716, 723, 801, 832, 869, 914, 921, 924, 932, 934, 973, 991, 992, 1011, 1017, 1055, 1062, 1095, 1111, 1134, 1140, 1167, 1186, 1210, 1217, 1266, 1270, 1305, 1315, 1344, 1352, 1364, 1385, 1399, 1401, 1407, 1420, 1475, 1477, 1480, 1492, 1494, 1497, 1497, 1509, 1513, 1528, 1555, 1636, 1655, 1745, 3029, 3033, 3036, 3051, 3054, 3066, 3104, 3108, 3110, 3111, 3118, 3128, 3138, 3146, 3157, 3166, 3173, 3196, 3650
Zero-point energy: 186.3 kcal/mol
Entropy at 298.15 K (vibrations below 60 cm^-1 counted as 60): 536.8 J/(mol K)
Rotational constants (GHz): 0.753, 0.441, 0.322

34
CC(=O)NCCc1cccc(C(C)C)c1
H -2.3282 2.7314 -2.7384
H 2.7565 1.0828 1.9744
C 0.4725 -0.6871 0.1921
C 0.9437 -0.6244 2.5395
H -0.8545 -1.9679 -1.6911
H -1.6063 -2.7588 1.8739
H 1.3413 1.8971 -0.6038
H 1.0102 2.5512 1.0018
H 0.6810 -0.3632 -0.8215
C 1.7803 2.1045 0.3731
H 1.5221 -0.2465 3.3728
C -0.8180 -2.0374 1.6981
H 4.2485 0.9554 0.0078
O -1.9528 0.0515 -3.2070
C -1.6040 2.1687 -2.1527
C 3.4417 0.2338 0.1377
H -1.5632 2.5809 -1.1464
H -3.2505 -1.5420 -1.7428
C -1.4043 -2.0603 -0.7549
C -0.0719 -1.5502 2.7627
C -2.6860 -1.2268 -0.8681
C -0.5523 -1.6078 0.3964
H 3.0648 -0.0294 -0.8512
C 2.3297 0.8248 1.0021
C 1.2298 -0.1810 1.2508
H 3.8536 -0.6669 0.5908
H -3.3056 -1.3679 0.0168
H -0.6334 2.2777 -2.6303
H -0.2781 -1.8911 3.7678
H 2.5769 2.8353 0.2323
N -2.4223 0.1914 -1.0011
C -1.9932 0.7110 -2.1819
H -1.6852 -3.1077 -0.6336
H -2.2431 0.7189 -0.1660

Nc1c[nH]c(CO)n1, C4H7N3O:

Vibrational wavenumbers, cm⁻¹: 51, 156, 187, 236, 310, 343, 361, 487, 549, 630, 668, 689, 706, 762, 787, 979, 1006, 1017, 1077, 1104, 1116, 1198, 1282, 1328, 1359, 1411, 1428, 1504, 1515, 1576, 1630, 1657, 3062, 3109, 3287, 3554, 3654, 3676, 3836
Zero-point energy: 76.2 kcal/mol
Entropy at 298.15 K (vibrations below 60 cm^-1 counted as 60): 362.5 J/(mol K)
Rotational constants (GHz): 6.311, 1.270, 1.090

15
Nc1c[nH]c(CO)n1
C -0.3640 -0.2849 0.4478
N 1.2283 -0.1118 -2.6220
H 1.0791 2.2950 -0.8457
C 0.6433 0.1638 -1.3845
H 1.1587 0.6536 -3.2726
H -0.9761 -2.0292 1.4626
H -2.2076 -0.7692 1.4043
N -0.0053 1.0136 0.5161
O -0.8170 -0.4340 2.8121
N 0.0122 -0.8349 -0.6887
H 0.0802 -0.7032 3.0195
C 0.6552 1.3267 -0.6600
H -0.1722 1.6148 1.3018
H 0.8272 -0.9462 -3.0211
C -1.1420 -0.9543 1.5303